# Conformers, computed (gas phase, atoms numbered as in the SMILES, hydrogens last, ±0.1 kcal/mol)

## N#CC#C[C@H]1C[C@H](C=O)C1

conformer  shape             ΔE (kcal/mol)
1          C6-C7-C8-O9 0°    0.00
2          C6-C7-C8-O9 1°    0.79
3          C6-C7-C8-O9 -50°  1.36

## N#CC#Cc1cnc(S(=O)(=O)[C@@H]2CCSC2)nc1CN

conformer  shape                                                                               ΔE (kcal/mol)
1          N7-C8-S9-O10 133°; C8-S9-C12-C13 -175°; N17-C18-C19-N20 -4°; C18-C19-N20-H31 -62°   0.00
2          N7-C8-S9-O10 -134°; C8-S9-C12-C13 -69°; N17-C18-C19-N20 2°; C18-C19-N20-H31 -56°    0.27
3          N7-C8-S9-O10 21°; C8-S9-C12-C13 81°; N17-C18-C19-N20 -6°; C18-C19-N20-H31 -64°      0.72
4          N7-C8-S9-O10 135°; C8-S9-C12-C13 -176°; N17-C18-C19-N20 103°; C18-C19-N20-H31 168°  0.98
5          N7-C8-S9-O10 47°; C8-S9-C12-C13 -69°; N17-C18-C19-N20 -3°; C18-C19-N20-H31 57°      1.28

## N#C/C(=C(\Cl)Br)n1nnnc1OC(F)(F)F

conformer  shape                                                        ΔE (kcal/mol)
1          C2-C3-N7-N8 75°; N10-C11-O12-C13 5°; C11-O12-C13-F14 60°     0.00
2          C2-C3-N7-N8 -82°; N10-C11-O12-C13 -1°; C11-O12-C13-F14 180°  0.02

## N#C/C(=C/C(F)(F)F)c1[nH]nc2ccccc12

conformer  shape                               ΔE (kcal/mol)
1          C3-C4-C5-F6 69°; C2-C3-C9-N10 160°  0.00
2          C3-C4-C5-F6 142°; C2-C3-C9-N10 29°  1.98